## Deprotonation enthalpies, computed (gas phase, 298.15 K, from a machine-learned potential, ±2 kJ/mol)

### SCN=CCBr

ion formed: atom; deprotonation enthalpy (kJ/mol)
[S-]CN=CCBr: S; 1441

### SCN=CCCc1ccccc1

[S-]CN=CCCc1ccccc1: S; 1453

### SCN=CCc1ccccc1

[S-]CN=CCc1ccccc1: S; 1455